Computed electron affinities of radicals (gas phase, 298.15 K, ±0.5 kcal/mol)

radical,anion,electron affinity (kcal/mol)
[NH]CCCc1ccc(F)cc1,[NH-]CCCc1ccc(F)cc1,25.4
[NH]CCCOc1ccccc1,[NH-]CCCOc1ccccc1,26.3
[NH]c1ccc(CCCBr)cc1,[NH-]c1ccc(CCCBr)cc1,40.0
[NH]c1ccc(CCCC=O)cc1,[NH-]c1ccc(CCCC=O)cc1,40.5
[NH]c1ccc(CCCC(F)(F)F)cc1,[NH-]c1ccc(CCCC(F)(F)F)cc1,41.7
Nc1ccc(CC[CH]C=O)cc1,Nc1ccc(CC[CH-]C=O)cc1,43.0
NCCCC[S],NCCCC[S-],49.1
NCCCCOS([O])(=O)=O,NCCCCOS(=O)(=O)[O-],104.1